Computed positions (bohr) and forces (hartree/bohr, ±0.00018), a distorted molecule. Atoms in the order of the SMILES, hydrogens last

## CC(=O)[C@@H]1C=CCC[C@@H]1c1ccco1

Energy above the relaxed shape: 0.0151 hartree

atom x y z Fx Fy Fz
C1 3.193 1.613 4.397 0.0000 -0.0176 -0.0049
C2 1.549 2.982 2.552 -0.0219 0.0339 0.0240
O3 0.186 4.761 3.258 0.0221 -0.0321 -0.0164
C4 1.767 2.187 -0.165 -0.0454 -0.0121 -0.0094
C5 -0.102 3.573 -1.829 0.0096 -0.0045 -0.0023
C6 -1.188 2.555 -3.857 -0.0124 -0.0084 -0.0079
C7 -0.831 -0.177 -4.686 -0.0038 0.0303 0.0151
C8 1.445 -1.266 -3.423 0.0457 -0.0143 -0.0167
C9 1.612 -0.696 -0.634 -0.0248 -0.0019 0.0341
C10 -0.715 -1.862 0.674 0.0152 0.0413 0.0027
C11 -2.887 -0.902 1.747 0.0099 0.0105 -0.0179
C12 -4.285 -3.029 2.575 0.0239 -0.0052 -0.0079
C13 -2.812 -5.046 2.034 -0.0117 -0.0122 0.0109
O14 -0.613 -4.371 0.937 -0.0048 -0.0119 -0.0031
H15 2.408 -0.317 4.641 0.0053 0.0099 0.0007
H16 5.095 1.404 3.619 -0.0007 -0.0007 0.0016
H17 3.267 2.564 6.193 -0.0017 0.0034 0.0043
H18 3.606 2.669 -0.681 0.0362 0.0132 -0.0111
H19 -0.481 5.503 -1.364 -0.0019 0.0076 0.0039
H20 -2.570 3.659 -4.933 0.0068 -0.0021 0.0041
H21 -0.653 -0.218 -6.692 0.0030 -0.0026 -0.0163
H22 -2.537 -1.196 -4.222 -0.0061 -0.0066 0.0032
H23 3.262 -0.461 -4.303 -0.0259 -0.0122 0.0072
H24 1.484 -3.349 -3.690 0.0028 0.0121 0.0011
H25 3.284 -1.538 0.281 -0.0050 -0.0024 -0.0092
H26 -3.508 1.059 1.745 0.0059 -0.0069 0.0007
H27 -6.038 -3.079 3.477 -0.0219 -0.0002 0.0103
H28 -3.086 -7.001 2.418 0.0017 -0.0085 -0.0008